## Computed electron affinities of radicals (gas phase, 298.15 K, machine-learned potential, ±0.02 eV)

radical	anion	electron affinity (eV)
C#CCC(C=C)OC(=O)[CH]O	C#CCC(C=C)OC(=O)[CH-]O	1.508
O=C(OCF)[C](O)Br	O=C(OCF)[C-](O)Br	1.898
Nc1cnc(C[O])nc1	Nc1cnc(C[O-])nc1	1.904
CC(C)[CH]C(=O)C=CO	CC(C)[CH-]C(=O)C=CO	2.191
[NH]c1cnc(CO)nc1	[NH-]c1cnc(CO)nc1	2.328
C#CCC(C=C)OC(=O)C[O]	C#CCC(C=C)OC(=O)C[O-]	2.398
CC(C)CC(=O)C=C[O]	CC(C)CC(=O)C=C[O-]	2.940
[C]#CCC(C=C)OC(=O)CO	[C-]#CCC(C=C)OC(=O)CO	3.312